Isomers of C8H16N2, computed (isolated molecules, 298.15 K, ±0.5 kcal/mol)

| isomer | ΔH relative to the lowest isomer listed (kcal/mol) |
| --- | --- |
| C[C@H]1CN[C@@H]2NCCC[C@@H]21 | 0.0 |
| C1CC[C@H]2CCN[C@H]2NC1 | 2.5 |
| C1CC[C@H]2NCN[C@H]2CC1 | 3.4 |
| C1CC[C@H]2NCC[C@H]2NC1 | 5.1 |
| C1C[C@H]2CNCNC[C@H]2C1 | 5.2 |